Bond dissociation enthalpy by substituent, computed (gas phase, 298.15 K, ±0.02 eV)

substituent: molecule; product; bond dissociation enthalpy (eV)
cyano: CSc1cccc(CC#N)c1; CSc1[c]ccc(CC#N)c1 + [H]; 4.902
methylsulfonyl: CSc1cccc(CS(C)(=O)=O)c1; CSc1[c]ccc(CS(C)(=O)=O)c1 + [H]; 4.907
phenyl: CSc1cccc(Cc2ccccc2)c1; CSc1[c]ccc(Cc2ccccc2)c1 + [H]; 4.892
hydroxy: CSc1cccc(CO)c1; CSc1[c]ccc(CO)c1 + [H]; 4.883
2-thienyl: CSc1cccc(Cc2cccs2)c1; CSc1[c]ccc(Cc2cccs2)c1 + [H]; 4.894
oxiranyl: CSc1cccc(CC2CO2)c1; CSc1[c]ccc(CC2CO2)c1 + [H]; 4.905
chloromethyl: CSc1cccc(CCCl)c1; CSc1[c]ccc(CCCl)c1 + [H]; 4.877
4-aminophenyl: CSc1cccc(Cc2ccc(N)cc2)c1; CSc1[c]ccc(Cc2ccc(N)cc2)c1 + [H]; 4.922
allyl: C=CCCc1cccc(SC)c1; C=CCCc1cc[c]c(SC)c1 + [H]; 4.873
carboxymethyl: CSc1cccc(CCC(=O)O)c1; CSc1[c]ccc(CCC(=O)O)c1 + [H]; 4.899
mercapto: CSc1cccc(CS)c1; CSc1[c]ccc(CS)c1 + [H]; 4.885
propargyl: C#CCCc1cccc(SC)c1; C#CCCc1cc[c]c(SC)c1 + [H]; 4.870
fluoromethyl: CSc1cccc(CCF)c1; CSc1[c]ccc(CCF)c1 + [H]; 4.876
H: CSc1cccc(C)c1; CSc1[c]ccc(C)c1 + [H]; 4.836
benzyl: CSc1cccc(CCc2ccccc2)c1; CSc1[c]ccc(CCc2ccccc2)c1 + [H]; 4.920
ethyl: CCCc1cccc(SC)c1; CCCc1cc[c]c(SC)c1 + [H]; 4.874

carboxy: COC(=O)CCCCCC(=O)O; [CH2]CC(=O)OC + [CH2]CCC(=O)O; 3.880
dimethylamino: COC(=O)CCCCCN(C)C; [CH2]CC(=O)OC + [CH2]CCN(C)C; 3.863
bromo: COC(=O)CCCCCBr; [CH2]CC(=O)OC + [CH2]CCBr; 3.889
hydroxymethyl: COC(=O)CCCCCCO; [CH2]CC(=O)OC + [CH2]CCCO; 3.866
amino: COC(=O)CCCCCN; [CH2]CC(=O)OC + [CH2]CCN; 3.869
nitro: COC(=O)CCCCC[N+](=O)[O-]; [CH2]CC(=O)OC + [CH2]CC[N+](=O)[O-]; 3.918
tert-butyl: COC(=O)CCCCCC(C)(C)C; [CH2]CC(=O)OC + [CH2]CCC(C)(C)C; 3.880
chloro: COC(=O)CCCCCCl; [CH2]CC(=O)OC + [CH2]CCCl; 3.899
carbamoyl: COC(=O)CCCCCC(N)=O; [CH2]CC(=O)OC + [CH2]CCC(N)=O; 3.916
phenyl: COC(=O)CCCCCc1ccccc1; [CH2]CC(=O)OC + [CH2]CCc1ccccc1; 3.906
isopropyl: COC(=O)CCCCCC(C)C; [CH2]CC(=O)OC + [CH2]CCC(C)C; 3.860
formyl: COC(=O)CCCCCC=O; [CH2]CC(=O)OC + [CH2]CCC=O; 3.875
trifluoromethyl: COC(=O)CCCCCC(F)(F)F; [CH2]CC(=O)OC + [CH2]CCC(F)(F)F; 3.875
methyl: CCCCCCC(=O)OC; [CH2]CCC + [CH2]CC(=O)OC; 3.861
H: CCCCCC(=O)OC; [CH2]CC + [CH2]CC(=O)OC; 3.863
cyclopropyl: COC(=O)CCCCCC1CC1; [CH2]CC(=O)OC + [CH2]CCC1CC1; 3.873
aminomethyl: COC(=O)CCCCCCN; [CH2]CC(=O)OC + [CH2]CCCN; 3.856
acetamido: COC(=O)CCCCCNC(C)=O; [CH2]CC(=O)OC + [CH2]CCNC(C)=O; 4.000
ethynyl: C#CCCCCCC(=O)OC; C#CCC[CH2] + [CH2]CC(=O)OC; 3.889
methylthio: COC(=O)CCCCCSC; [CH2]CC(=O)OC + [CH2]CCSC; 3.876

formyl: O=Cc1cccc(C(=O)CF)c1; O=[C]c1cccc(C=O)c1 + [CH2]F; 3.559
methylsulfonyl: CS(=O)(=O)c1cccc(C(=O)CF)c1; CS(=O)(=O)c1cccc([C]=O)c1 + [CH2]F; 3.588
cyano: N#Cc1cccc(C(=O)CF)c1; N#Cc1cccc([C]=O)c1 + [CH2]F; 3.567
carboxy: O=C(O)c1cccc(C(=O)CF)c1; O=[C]c1cccc(C(=O)O)c1 + [CH2]F; 3.556
acetamido: CC(=O)Nc1cccc(C(=O)CF)c1; CC(=O)Nc1cccc([C]=O)c1 + [CH2]F; 3.553
fluoro: O=C(CF)c1cccc(F)c1; O=[C]c1cccc(F)c1 + [CH2]F; 3.547
methoxycarbonyl: COC(=O)c1cccc(C(=O)CF)c1; COC(=O)c1cccc([C]=O)c1 + [CH2]F; 3.551
hydroxy: O=C(CF)c1cccc(O)c1; O=[C]c1cccc(O)c1 + [CH2]F; 3.548
trifluoromethyl: O=C(CF)c1cccc(C(F)(F)F)c1; O=[C]c1cccc(C(F)(F)F)c1 + [CH2]F; 3.561
acetoxy: CC(=O)Oc1cccc(C(=O)CF)c1; CC(=O)Oc1cccc([C]=O)c1 + [CH2]F; 3.558
amino: Nc1cccc(C(=O)CF)c1; Nc1cccc([C]=O)c1 + [CH2]F; 3.538
benzyl: O=C(CF)c1cccc(Cc2ccccc2)c1; O=[C]c1cccc(Cc2ccccc2)c1 + [CH2]F; 3.544
cyclopropyl: O=C(CF)c1cccc(C2CC2)c1; O=[C]c1cccc(C2CC2)c1 + [CH2]F; 3.539
chloro: O=C(CF)c1cccc(Cl)c1; O=[C]c1cccc(Cl)c1 + [CH2]F; 3.550
aminomethyl: NCc1cccc(C(=O)CF)c1; NCc1cccc([C]=O)c1 + [CH2]F; 3.540
ethyl: CCc1cccc(C(=O)CF)c1; CCc1cccc([C]=O)c1 + [CH2]F; 3.539
methylthio: CSc1cccc(C(=O)CF)c1; CSc1cccc([C]=O)c1 + [CH2]F; 3.544
phenyl: O=C(CF)c1cccc(-c2ccccc2)c1; O=[C]c1cccc(-c2ccccc2)c1 + [CH2]F; 3.550
vinyl: C=Cc1cccc(C(=O)CF)c1; C=Cc1cccc([C]=O)c1 + [CH2]F; 3.543
ethynyl: C#Cc1cccc(C(=O)CF)c1; C#Cc1cccc([C]=O)c1 + [CH2]F; 3.548